**Isomers (calculated, isolated molecules, 298.15 K)**

C6H8O4 (±1.9 kJ/mol)

isomer	ΔH relative to the lowest isomer listed (kJ/mol)
C[C@H]1C[C@@H](C(=O)O)C(=O)O1	0.0
C[C@H]1C[C@H](C(=O)O)OC1=O	14.9
CC(=O)[C@H]1C[C@@H](O)OC1=O	46.5
COC(=O)[C@H]1CCC(=O)O1	63.4
CC(=O)[C@H]1C[C@@H](O)C(=O)O1	91.8
O=C[C@H]1C[C@H](CO)OC1=O	111.6
CO[C@H]1C[C@H](C=O)C(=O)O1	127.7
CO[C@H]1C[C@@H](C=O)OC1=O	171.3

C16H32N4O2 (±1.3 kJ/mol)

isomer	ΔH relative to the lowest isomer listed (kJ/mol)
COC(=O)[C@H]1CCCN[C@H]1N[C@@H]1CCCC[C@@]1(NN)C(C)C	0.0
COC(=O)[C@H]1CCCN[C@H]1N[C@@H]1CCCC[C@]1(NN)C(C)C	1.5
COC(=O)[C@H]1CCCN[C@H]1N[C@H]1CCCC[C@@]1(NN)C(C)C	4.1
COC(=O)[C@H]1CCCN[C@@H]1N[C@H]1CCCC[C@@]1(NN)C(C)C	18.2

C15H13ClO2 (±1.2 kJ/mol)

isomer	ΔH relative to the lowest isomer listed (kJ/mol)
COc1ccc([C@H]2O[C@@H]2c2ccc(Cl)cc2)cc1	0.0
COc1ccc([C@H]2O[C@H]2c2ccc(Cl)cc2)cc1	6.3

C6H11NO3 (±0.8 kJ/mol)

isomer	ΔH relative to the lowest isomer listed (kJ/mol)
C[C@H]1CCC[C@H]([N+](=O)[O-])O1	0.0
C[C@H]1CCC[C@@H]([N+](=O)[O-])O1	10.1